Distorted molecules: calculated forces (eV/Å, ±0.009) and positions (Å); atoms in the order of the SMILES, hydrogens last

# c1ccc([C@@H]2C=C[C@H](c3ccncc3)C=C2)cc1

Energy above the relaxed shape: 0.671 eV

atom Fx Fy Fz x y z
C1 0.182 0.068 -0.397 -0.299 -1.014 4.379
C2 -0.053 0.193 -2.506 -0.954 -1.070 3.153
C3 5.139 0.460 9.841 -0.321 -0.814 1.864
C4 -1.950 -0.350 -1.343 1.098 -0.491 2.012
C5 0.262 0.080 0.050 1.846 -0.166 0.731
C6 0.025 -0.034 0.020 1.528 1.235 0.286
C7 -0.019 0.043 -0.011 1.043 1.545 -0.915
C8 0.026 0.025 -0.021 0.756 0.539 -1.990
C9 -0.025 -0.006 -0.005 -0.684 0.607 -2.460
C10 0.009 -0.002 -0.015 -1.015 0.374 -3.792
C11 -0.014 0.017 0.074 -2.349 0.410 -4.179
N12 0.026 -0.013 -0.016 -3.359 0.663 -3.342
C13 0.031 -0.016 -0.037 -3.033 0.883 -2.065
C14 -0.012 -0.002 -0.001 -1.731 0.864 -1.581
C15 -0.009 -0.009 0.011 1.082 -0.862 -1.550
C16 0.017 -0.021 0.003 1.563 -1.171 -0.346
C17 -0.430 -0.081 -0.128 1.747 -0.441 3.244
C18 0.009 0.006 0.057 1.054 -0.700 4.422
H19 -0.041 -0.003 -0.054 -0.839 -1.219 5.293
H20 -0.103 -0.042 0.227 -2.005 -1.319 3.112
H21 -3.031 -0.307 -5.634 -0.770 -0.858 1.024
H22 0.030 0.009 -0.042 2.914 -0.211 0.973
H23 -0.001 0.001 -0.005 1.702 2.019 1.013
H24 0.011 -0.020 -0.001 0.823 2.580 -1.151
H25 -0.012 -0.008 0.006 1.378 0.777 -2.861
H26 -0.004 0.008 0.008 -0.245 0.170 -4.525
H27 -0.007 -0.004 -0.029 -2.621 0.233 -5.211
H28 -0.018 0.004 0.025 -3.859 1.090 -1.397
H29 0.001 0.009 0.003 -1.537 1.057 -0.534
H30 -0.001 -0.005 -0.007 0.895 -1.648 -2.271
H31 0.001 0.015 -0.002 1.760 -2.208 -0.102
H32 -0.037 -0.006 -0.065 2.802 -0.199 3.280
H33 -0.004 -0.006 -0.004 1.571 -0.657 5.371

# CN(C)c1ccc(C=O)s1

Energy above the relaxed shape: 0.279 eV

atom Fx Fy Fz x y z
C1 0.576 0.477 1.000 -2.402 0.663 -0.614
N2 -1.551 -0.302 0.013 -1.438 0.307 0.445
C3 1.681 0.389 1.347 -1.949 -0.646 1.411
C4 0.433 0.299 -0.236 -0.148 0.167 0.074
C5 0.545 0.629 -1.352 0.437 0.657 -1.060
C6 -0.966 1.269 -2.743 1.849 0.433 -1.090
C7 -0.116 -0.943 2.549 2.305 -0.265 -0.060
C8 0.324 -0.953 1.545 3.645 -0.670 0.246
O9 -0.514 0.909 -1.437 3.996 -1.301 1.255
S10 0.778 -0.656 0.401 1.007 -0.576 1.085
H11 -0.292 -0.259 -0.062 -2.071 1.610 -1.051
H12 0.211 0.041 -0.223 -3.374 0.796 -0.130
H13 -0.047 -0.221 -0.410 -2.462 -0.114 -1.360
H14 -0.228 -0.155 -0.873 -1.322 -0.611 2.339
H15 0.002 -0.490 -0.364 -1.987 -1.666 1.069
H16 -1.353 0.405 0.041 -2.890 -0.342 1.770
H17 0.376 -0.260 0.441 -0.116 1.164 -1.859
H18 -0.458 -0.226 0.673 2.486 0.754 -1.937
H19 0.600 0.046 -0.310 4.351 -0.360 -0.516

# O=C(OCCF)OCCc1ccccc1

Energy above the relaxed shape: 0.352 eV

atom Fx Fy Fz x y z
O1 -1.049 0.199 0.049 -0.952 1.592 -1.297
C2 -3.580 2.921 -0.453 0.220 1.829 -1.445
O3 -0.225 0.802 -0.189 0.738 3.013 -1.778
C4 0.089 -0.008 0.000 -0.228 4.051 -1.969
C5 -0.022 -0.008 -0.034 -0.700 4.633 -0.666
F6 0.015 0.014 0.019 0.338 5.307 -0.045
O7 5.056 -5.245 0.949 1.141 1.036 -1.323
C8 -0.489 0.821 -0.146 0.829 -0.355 -0.899
C9 0.057 0.152 -0.058 0.625 -0.421 0.605
C10 0.023 -0.053 -0.040 0.251 -1.819 1.013
C11 -0.040 0.021 -0.015 1.228 -2.736 1.401
C12 -0.009 -0.023 0.001 0.883 -4.042 1.732
C13 -0.010 0.022 -0.012 -0.445 -4.448 1.675
C14 0.017 0.005 0.011 -1.427 -3.541 1.287
C15 0.020 0.004 -0.011 -1.079 -2.236 0.958
H16 -0.024 0.004 0.006 0.290 4.809 -2.550
H17 -0.012 -0.001 0.004 -1.080 3.666 -2.526
H18 -0.002 0.010 0.011 -1.501 5.347 -0.857
H19 0.005 -0.002 -0.008 -1.055 3.857 0.008
H20 0.161 0.390 -0.138 1.651 -0.995 -1.209
H21 0.004 -0.032 0.025 -0.077 -0.643 -1.427
H22 -0.001 -0.001 0.026 1.545 -0.110 1.100
H23 -0.006 0.004 -0.012 -0.165 0.276 0.882
H24 0.024 0.006 0.007 2.262 -2.422 1.450
H25 0.005 -0.001 0.004 1.650 -4.740 2.034
H26 0.005 -0.001 0.007 -0.715 -5.462 1.932
H27 -0.003 -0.005 -0.001 -2.462 -3.848 1.245
H28 -0.008 0.007 0.000 -1.844 -1.531 0.657